Calculated enthalpies of homolysis of CCc1ccc2nc([N+](=O)[O-])[nH]c2c1 (isolated molecules, 298.15 K, from a machine-learned potential, ±0.03 eV)

bond: radicals formed; enthalpy of homolysis (eV)
C-H: CCc1c[c]c2nc([N+](=O)[O-])[nH]c2c1 + hydrogen atom, [H]; 4.990
C-H: CCc1[c]c2[nH]c([N+](=O)[O-])nc2cc1 + hydrogen atom, [H]; 4.951
C-H: CCc1[c]cc2nc([N+](=O)[O-])[nH]c2c1 + hydrogen atom, [H]; 4.906
C-C: ethyl radical, [CH2]C + O=[N+]([O-])c1nc2cc[c]cc2[nH]1; 4.465
C-H: [CH2]Cc1ccc2nc([N+](=O)[O-])[nH]c2c1 + hydrogen atom, [H]; 4.411
N-H: CCc1ccc2c(c1)[N]C([N+](=O)[O-])=N2 + hydrogen atom, [H]; 4.399
C-H: C[CH]c1ccc2nc([N+](=O)[O-])[nH]c2c1 + hydrogen atom, [H]; 3.744
C-C: methyl radical, [CH3] + [CH2]c1ccc2nc([N+](=O)[O-])[nH]c2c1; 3.335
C-N: CCc1ccc2n[c][nH]c2c1 + O=[N+][O-]; 3.132